Calculated isomers (isolated molecules, 298.15 K)

C16H21N3O3 (±0.9 kcal/mol)

{"isomer": "CC(=O)c1nccc(N(/C=C/[C@H]2CCCCO2)C(C)=O)c1N", "delta_h_relative_to_the_lowest_isomer_listed_kcal_per_mol": 2.2}
{"isomer": "C[C@H]1CNCO[C@@H]1C(=O)Nc1cncc2c1CCC[C@H]2C=O", "delta_h_relative_to_the_lowest_isomer_listed_kcal_per_mol": 0.0}

C14H18O2 (±0.3 kcal/mol)

{"isomer": "C=C[C@H](O/C=C/CC)c1ccc(OC)cc1", "delta_h_relative_to_the_lowest_isomer_listed_kcal_per_mol": 0.1}
{"isomer": "C=C[C@H](O/C=C\\CC)c1ccc(OC)cc1", "delta_h_relative_to_the_lowest_isomer_listed_kcal_per_mol": 0.0}

C13H13N5O (±0.3 kcal/mol)

{"isomer": "NC#CO[C@H](Cc1c[nH]nn1)/N=C\\c1ccccc1", "delta_h_relative_to_the_lowest_isomer_listed_kcal_per_mol": 5.3}
{"isomer": "NC#CO[C@H](Cc1c[nH]nn1)/N=C/c1ccccc1", "delta_h_relative_to_the_lowest_isomer_listed_kcal_per_mol": 0.0}

C8H11NO (±0.2 kcal/mol)

{"isomer": "C=CC/N=C\\C=C/C(C)=O", "delta_h_relative_to_the_lowest_isomer_listed_kcal_per_mol": 7.3}
{"isomer": "C=CC/N=C\\C=C\\C(C)=O", "delta_h_relative_to_the_lowest_isomer_listed_kcal_per_mol": 3.8}
{"isomer": "C=CC/N=C/C=C\\C(C)=O", "delta_h_relative_to_the_lowest_isomer_listed_kcal_per_mol": 2.4}
{"isomer": "C=CC/N=C/C=C/C(C)=O", "delta_h_relative_to_the_lowest_isomer_listed_kcal_per_mol": 0.0}

C11H21NO3S (±0.3 kcal/mol)

{"isomer": "NS(=O)(=O)CC[C@H]1CC[C@H]2CCOCC[C@H]21", "delta_h_relative_to_the_lowest_isomer_listed_kcal_per_mol": 3.1}
{"isomer": "NS(=O)(=O)CC[C@H]1CC[C@@H]2CCOCC[C@H]21", "delta_h_relative_to_the_lowest_isomer_listed_kcal_per_mol": 1.9}
{"isomer": "NS(=O)(=O)CC[C@H]1CC[C@H]2CCOCC[C@@H]21", "delta_h_relative_to_the_lowest_isomer_listed_kcal_per_mol": 0.2}
{"isomer": "NS(=O)(=O)CC[C@H]1CC[C@@H]2CCOCC[C@@H]21", "delta_h_relative_to_the_lowest_isomer_listed_kcal_per_mol": 0.0}

C11H13F3N4O2S (±0.3 kcal/mol)

{"isomer": "O=S(=O)(c1cc(C(F)(F)F)[nH]n1)[C@H]1CN[C@@H]2[C@@H]1C[C@H]1N[C@@H]21", "delta_h_relative_to_the_lowest_isomer_listed_kcal_per_mol": 15.8}
{"isomer": "O=S(=O)(c1cc(C(F)(F)F)[nH]n1)[C@H]1CN[C@@H]2[C@H]1C[C@H]1N[C@@H]21", "delta_h_relative_to_the_lowest_isomer_listed_kcal_per_mol": 2.1}
{"isomer": "O=S(=O)(c1cc(C(F)(F)F)[nH]n1)[C@H]1CN[C@H]2[C@@H]1C[C@H]1N[C@@H]21", "delta_h_relative_to_the_lowest_isomer_listed_kcal_per_mol": 0.0}

C19H20N2OS (±0.3 kcal/mol)

{"isomer": "C=C/C=C\\CN1CCc2cc(Sc3ccccc3)c(NO)cc21", "delta_h_relative_to_the_lowest_isomer_listed_kcal_per_mol": 1.5}
{"isomer": "C=C/C=C/CN1CCc2cc(Sc3ccccc3)c(NO)cc21", "delta_h_relative_to_the_lowest_isomer_listed_kcal_per_mol": 0.0}

C14H24N3O3PS (±0.3 kcal/mol)

{"isomer": "CP(C)[C@H]1CNC[C@]2(S(C)(=O)=O)CNCCc3ncoc3[C@@H]12", "delta_h_relative_to_the_lowest_isomer_listed_kcal_per_mol": 6.4}
{"isomer": "CP(C)[C@H]1CNC[C@@]2(S(C)(=O)=O)CNCCc3ncoc3[C@H]12", "delta_h_relative_to_the_lowest_isomer_listed_kcal_per_mol": 2.6}
{"isomer": "CP(C)[C@H]1CNC[C@]2(S(C)(=O)=O)CNCCc3ncoc3[C@H]12", "delta_h_relative_to_the_lowest_isomer_listed_kcal_per_mol": 2.2}
{"isomer": "CP(C)[C@H]1CNC[C@@]2(S(C)(=O)=O)CNCCc3ncoc3[C@@H]12", "delta_h_relative_to_the_lowest_isomer_listed_kcal_per_mol": 0.0}